## Dissociation curves, calculated (isolated molecules, molecules kept rigid in the shapes that they have in contact, zero with the same shapes far apart, machine-learned potential, ±0.004 eV)

### O=c1cc[nH]c(=O)[nH]1 (uracil) and BrBr (bromine), O···Br

distance (Å): interaction energy (eV)
- 2.25: -0.102
- 2.45: -0.257
- 2.65: -0.291
- 2.85: -0.273
- 3.05: -0.235
- 3.35: -0.174
- 3.65: -0.123
- 4.15: -0.067
- 4.65: -0.037
- 5.65: -0.010
- 6.65: -0.002
- 8.65: 0.000

### O=C(O)CO[SiH3] and c1cnc[nH]1, O···H

- 1.63: -0.161
- 1.83: -0.323
- 2.03: -0.359
- 2.23: -0.339
- 2.43: -0.300
- 2.73: -0.235
- 3.03: -0.181
- 3.53: -0.117
- 4.03: -0.078
- 5.03: -0.039
- 6.03: -0.022
- 8.03: -0.009

### CSC[C@@H]1CO1 and Nc1ccccc1 (aniline), O···N

- 2.66: -0.155
- 2.86: -0.265
- 3.06: -0.290
- 3.26: -0.277
- 3.46: -0.248
- 3.76: -0.199
- 4.06: -0.154
- 4.56: -0.099
- 5.06: -0.064
- 6.06: -0.029
- 7.06: -0.015
- 9.06: -0.005

### C1COCO1 and NC=O (formamide), O···H

- 1.53: -0.080
- 1.73: -0.278
- 1.93: -0.320
- 2.13: -0.298
- 2.33: -0.255
- 2.63: -0.188
- 2.93: -0.134
- 3.43: -0.076
- 3.93: -0.044
- 4.93: -0.017
- 5.93: -0.007
- 7.93: -0.001

### OB(O)CCl and C=C (ethylene), H···C

- 1.98: -0.072
- 2.18: -0.147
- 2.38: -0.164
- 2.58: -0.155
- 2.78: -0.135
- 3.08: -0.102
- 3.38: -0.074
- 3.88: -0.042
- 4.38: -0.025
- 5.38: -0.009
- 6.38: -0.004
- 8.38: -0.001

### C=C=CCCl and O=c1cccc[nH]1 (2-pyridone), Cl···H

- 2.02: -0.194
- 2.22: -0.342
- 2.42: -0.376
- 2.62: -0.357
- 2.82: -0.318
- 3.12: -0.251
- 3.42: -0.193
- 3.92: -0.123
- 4.42: -0.079
- 5.42: -0.034
- 6.42: -0.016
- 8.42: -0.006